## Computed reaction enthalpies from bond strengths (isolated molecules, 298.15 K, bond dissociation enthalpies in kJ/mol, machine-learned potential, ±1.8 kJ/mol)

CC#CC#N + O → CC#CO + C#N
Broken: C-C in CC#CC#N 644, O-H in O 496
Formed: C-O in CC#CO 504, C-H in C#N 528
ΔH = 1140 - 1032 = 108 kJ/mol

CC#CC(=O)OC + C → COC + CC#CC=O
Broken: O-C in CC#CC(=O)OC 405, C-H in C 438
Formed: O-C in COC 349, C-H in CC#CC=O 367
ΔH = 843 - 716 = 127 kJ/mol

CC#CC(C)C + N → CC#CC(C)N + C
Broken: C-C in CC#CC(C)C 325, N-H in N 449
Formed: C-N in CC#CC(C)N 311, C-H in C 438
ΔH = 774 - 749 = 25 kJ/mol